## Calculated geometry (gas phase, Å, at the energy minimum)

27
C11H12N2O2
H -0.590 4.706 -0.297
C 0.428 -2.074 -2.307
H 0.600 1.644 2.657
H -1.335 0.381 -1.703
O 0.535 3.547 1.006
C 0.965 -2.506 -1.018
N -0.012 -1.735 -3.321
H -0.564 2.675 -1.334
C -0.116 -2.670 0.024
C -0.830 -0.309 0.259
H -0.188 -0.676 2.277
H 1.504 -3.441 -1.145
H 1.030 4.252 -0.882
N -0.048 -3.532 0.964
C 0.172 1.351 1.709
C -0.921 0.649 -0.739
C -0.272 0.061 1.488
C 0.447 4.534 -0.003
H 0.857 5.440 0.429
H -1.818 -1.801 -0.915
H -1.962 -2.054 0.828
C 0.072 2.308 0.695
C -0.476 1.957 -0.534
O 1.121 -4.306 0.884
H 1.008 -4.916 1.616
H 1.680 -1.755 -0.675
C -1.287 -1.732 0.036
SMILES: COc1ccc(C/C(CC#N)=N/O)cc1

29
C11H13NO4
H -1.314 2.023 -0.699
H 1.759 -1.473 -2.356
H -0.098 0.751 3.120
H -1.901 -1.481 0.541
C -1.637 0.268 1.699
O 0.421 -1.451 4.194
C -0.797 -0.060 -0.620
H 3.735 0.600 -4.494
C -1.875 -0.402 0.378
H 0.475 2.611 -2.312
N -2.521 1.102 2.091
H 0.244 -2.271 4.670
C -0.642 1.257 -1.066
C 3.072 0.075 -3.815
C 0.082 -1.020 -1.100
C 1.230 0.616 -2.438
O 2.175 1.046 -3.315
O -2.203 1.644 3.350
C 1.096 -0.698 -2.005
H 2.542 -0.710 -4.358
C -0.398 -0.067 2.472
O -1.479 -2.101 3.202
C 0.354 1.596 -1.963
H -2.944 2.233 3.505
H -0.018 -2.047 -0.770
H 3.656 -0.375 -3.010
H 0.423 -0.264 1.780
H -2.855 -0.094 0.015
C -0.583 -1.307 3.307
SMILES: COc1ccc(C/C(CC(=O)O)=N/O)cc1

29
C11H13NO4
C 0.009 0.008 0.987
C 1.126 -2.233 0.815
H -1.807 4.402 -0.735
H 1.510 1.365 0.300
H -1.668 3.502 -2.266
H -1.736 -1.130 1.519
H -0.063 2.925 -0.751
H -3.332 0.433 0.449
C 1.016 -2.209 -0.679
C -0.444 2.042 -0.263
H 2.613 -0.752 -3.006
C 0.971 -0.965 1.615
C -1.368 -0.242 1.018
O 1.454 -3.346 2.712
H 0.646 -1.234 2.618
H 0.045 -1.823 -0.995
H 1.958 -0.509 1.704
C 2.071 -1.352 -1.326
O 2.962 -0.772 -0.763
N 1.356 -3.388 1.312
O -2.766 2.562 -0.777
C -2.326 3.738 -1.428
H 1.111 -3.222 -1.069
C -2.268 0.623 0.423
H -3.221 4.228 -1.797
H 1.606 -4.269 2.926
C 0.449 1.155 0.342
C -1.808 1.773 -0.223
O 1.904 -1.309 -2.662
SMILES: COc1ccc(C/C(CC(=O)O)=N\O)cc1

26
C9H13NO2Si
N 3.458 -2.098 -0.160
H 1.921 -0.756 -1.931
C 1.962 -0.315 -0.934
H -2.684 -0.078 -1.163
C -1.840 1.367 0.200
H 1.557 -0.650 2.547
C -0.547 -0.189 -1.100
C -0.657 1.877 0.738
O -2.988 1.948 0.639
O 4.107 -1.736 -1.357
Si 1.514 -1.809 1.636
H -0.719 2.685 1.452
H 2.746 0.446 -0.976
C -1.786 0.331 -0.727
C 0.640 0.300 -0.569
H 0.104 -2.142 1.362
H 2.202 -2.956 2.248
H -0.514 -0.997 -1.820
H -4.325 0.384 0.371
H 4.852 -2.342 -1.371
H -4.251 1.563 -0.962
H -4.991 2.017 0.588
C 2.406 -1.389 0.035
H 1.472 1.750 0.782
C -4.201 1.439 0.121
C 0.562 1.347 0.355
SMILES: COc1ccc(C/C([SiH3])=N\O)cc1